# Proton affinities (computed, gas phase, 298.15 K, ±0.5 kcal/mol)

## C=CCCN(C)C(C)=O

ion formed: atom; proton affinity (kcal/mol)
C=CCCN(C)C(C)=[OH+]: O; 220.9

## C=CCN(C)C(=O)CC

C=CCN(C)C(=[OH+])CC: O; 220.3

## C=CCN(C)C(=O)CF

C=CCN(C)C(=[OH+])CF: O; 215.9

## C=CCN(C)C(C)=O

C=CCN(C)C(C)=[OH+]: O; 218.9

## CC#CCC(=O)N(C)C

CC#CCC(=[OH+])N(C)C: O; 223.6

## CC#CCN(C)C(C)=O

CC#CCN(C)C(C)=[OH+]: O; 220.2

## CC(=O)N(C)CC#N

CC(=[OH+])N(C)CC#N: O; 206.2

## CC(=O)N(C)CC(F)F

CC(=[OH+])N(C)CC(F)F: O; 212.8